Geometry and vibrations (computed, isolated molecules, Å, at the energy minimum):

CS(=O)(=O)/C=C\[C@H](O)CO, C5H10O4S:

Vibrational wavenumbers, cm⁻¹: 41, 77, 119, 155, 187, 214, 224, 262, 301, 346, 376, 438, 458, 470, 545, 559, 593, 706, 723, 747, 828, 916, 932, 975, 982, 1004, 1067, 1092, 1137, 1165, 1200, 1221, 1286, 1334, 1354, 1360, 1378, 1411, 1426, 1447, 1458, 1462, 1507, 1666, 3029, 3042, 3059, 3103, 3163, 3166, 3175, 3199, 3749, 3808
Zero-point energy: 416.6 kJ/mol
Entropy at 298.15 K (vibrations below 60 cm^-1 counted as 60): 431.3 J/(mol K)
Rotational constants (GHz): 2.711, 0.604, 0.588

20
CS(=O)(=O)/C=C\[C@H](O)CO C5H10O4S
C -0.0920 2.8262 0.1974
S 0.7246 1.7765 -0.9629
O 0.9669 2.5337 -2.1523
O 1.8251 1.1536 -0.2728
C -0.4635 0.5451 -1.3658
C -0.6142 -0.6024 -0.7010
C 0.1231 -1.0360 0.5449
O 1.3910 -1.5770 0.2169
C -0.6304 -2.1486 1.2466
O -0.7471 -3.2839 0.4165
H 0.6199 3.6122 0.4403
H -0.9775 3.2466 -0.2706
H -0.3457 2.2515 1.0837
H -1.0218 0.7782 -2.2620
H -1.3204 -1.3230 -1.0983
H 0.2381 -0.1940 1.2332
H 1.9282 -0.8370 -0.0925
H -0.1072 -2.3890 2.1752
H -1.6423 -1.8262 1.4890
H 0.1451 -3.5065 0.1343

C[S@](=O)[C@H](O)/C=C\B(O)O, C4H9BO4S:

Vibrational wavenumbers, cm⁻¹: 52, 79, 111, 155, 175, 199, 224, 245, 272, 304, 342, 375, 375, 412, 480, 574, 632, 650, 707, 727, 791, 824, 925, 955, 970, 1010, 1020, 1039, 1072, 1120, 1171, 1198, 1241, 1284, 1330, 1335, 1406, 1444, 1455, 1460, 1471, 1673, 3048, 3084, 3109, 3151, 3156, 3170, 3457, 3826, 3852
Zero-point energy: 377.7 kJ/mol
Entropy at 298.15 K (vibrations below 60 cm^-1 counted as 60): 439.9 J/(mol K)
Rotational constants (GHz): 1.832, 0.747, 0.625

19
C[S@](=O)[C@H](O)/C=C\B(O)O C4H9BO4S
C -1.0296 0.8772 -2.4903
S -1.5842 0.1779 -0.9378
O -1.5878 1.3018 0.0491
C -0.0356 -0.7842 -0.6104
O 0.1158 -1.7191 -1.6469
C -0.1260 -1.3930 0.7475
C 0.3565 -0.8476 1.8707
B 1.1242 0.5228 1.9896
O 2.2213 0.5298 2.8008
O 0.7635 1.6548 1.3460
H -0.8037 0.0670 -3.1789
H -1.8398 1.4926 -2.8713
H -0.1509 1.4890 -2.2930
H 0.7722 -0.0556 -0.6830
H -0.2940 -2.5449 -1.3769
H -0.6451 -2.3487 0.7796
H 0.2286 -1.4285 2.7782
H 2.6159 1.4041 2.8362
H -0.1013 1.6046 0.8909

C[S@](=O)[C@@H](O)/C=C/B(O)O, C4H9BO4S:

Vibrational wavenumbers, cm⁻¹: 34, 57, 74, 127, 137, 209, 222, 242, 274, 299, 353, 426, 473, 508, 514, 556, 597, 624, 679, 690, 712, 856, 863, 941, 958, 983, 1015, 1024, 1036, 1076, 1155, 1166, 1229, 1329, 1332, 1338, 1392, 1430, 1455, 1457, 1472, 1689, 3045, 3064, 3145, 3152, 3152, 3164, 3532, 3864, 3896
Zero-point energy: 376.9 kJ/mol
Entropy at 298.15 K (vibrations below 60 cm^-1 counted as 60): 448.1 J/(mol K)
Rotational constants (GHz): 2.647, 0.477, 0.463

19
C[S@](=O)[C@@H](O)/C=C/B(O)O C4H9BO4S
C 1.4279 -2.7306 1.6155
S 1.4948 -1.4514 0.3599
O 2.3436 -0.3634 0.9321
C -0.2171 -0.7695 0.6740
O -0.1186 -0.0464 1.8514
C -0.6082 0.0218 -0.5321
C -0.7586 1.3502 -0.5446
B -1.1352 2.1173 -1.8467
O -1.2519 3.4782 -1.9044
O -1.3603 1.4096 -2.9880
H 1.0834 -2.2852 2.5462
H 0.7592 -3.5218 1.2799
H 2.4383 -3.1155 1.7242
H -0.8803 -1.6245 0.8183
H 0.7908 0.3130 1.8572
H -0.7498 -0.5496 -1.4442
H -0.6092 1.8730 0.3950
H -1.0746 3.9092 -1.0690
H -1.5741 1.9856 -3.7245

C[S@](=O)[C@H](O)/C=C/C1CCC1, C8H14O2S:

Vibrational wavenumbers, cm⁻¹: 33, 62, 74, 107, 122, 192, 202, 243, 253, 274, 324, 338, 389, 445, 512, 597, 613, 664, 696, 719, 786, 817, 851, 914, 937, 939, 952, 961, 974, 996, 1006, 1042, 1068, 1105, 1173, 1192, 1205, 1227, 1250, 1258, 1259, 1266, 1284, 1292, 1322, 1330, 1343, 1390, 1449, 1453, 1465, 1482, 1492, 1517, 1717, 3000, 3050, 3052, 3056, 3061, 3069, 3116, 3121, 3135, 3149, 3157, 3160, 3163, 3605
Zero-point energy: 553.1 kJ/mol
Entropy at 298.15 K (vibrations below 60 cm^-1 counted as 60): 461.2 J/(mol K)
Rotational constants (GHz): 2.561, 0.388, 0.366

25
C[S@](=O)[C@H](O)/C=C/C1CCC1 C8H14O2S
C -0.2797 -1.3138 -2.7739
S 0.4447 -2.8151 -2.1172
O -0.5679 -3.8909 -2.3513
C 0.1614 -2.4632 -0.3106
O -1.2088 -2.5494 -0.1075
C 0.7297 -1.1589 0.1120
C -0.0049 -0.1396 0.5612
C 0.5460 1.1732 0.9785
C -0.0536 2.4591 0.3511
C 0.1012 3.1496 1.7223
C 0.1416 1.7456 2.3616
H -0.4268 -1.4970 -3.8351
H 0.4043 -0.4825 -2.6206
H -1.2309 -1.1363 -2.2766
H 0.6943 -3.2964 0.1629
H -1.5068 -3.2777 -0.6815
H 1.8089 -1.0692 0.0421
H -1.0796 -0.2701 0.6364
H 1.6330 1.1837 0.8770
H 0.4561 2.8855 -0.5102
H -1.1049 2.3049 0.1056
H 1.0659 3.6478 1.8052
H -0.6815 3.8333 2.0405
H 0.8170 1.5696 3.1954
H -0.8589 1.4077 2.6328